Bonds broken and formed, computed (gas phase, 298.15 K, bond dissociation enthalpies in kcal/mol, ±0.5 kcal/mol)

CC(=O)OCC(N)=O + [H][H] -> COC(C)=O + NC=O
Broken: C-C in CC(=O)OCC(N)=O 85.7, H-H in [H][H] 104.1
Formed: C-H in COC(C)=O 99.4, C-H in NC=O 93.8
ΔH = 189.8 - 193.2 = -3.4 kcal/mol

c1ccc(OC2CC2)cc1 + F -> FC1CC1 + Oc1ccccc1
Broken: C-O in c1ccc(OC2CC2)cc1 75.8, F-H in F 136.3
Formed: C-F in FC1CC1 119.8, O-H in Oc1ccccc1 87.6
ΔH = 212.1 - 207.4 = 4.7 kcal/mol

N=C(CF)CC1CO1 + [H][H] -> N=CCC1CO1 + CF
Broken: C-C in N=C(CF)CC1CO1 90.5, H-H in [H][H] 104.1
Formed: C-H in N=CCC1CO1 95.8, C-H in CF 101.0
ΔH = 194.6 - 196.8 = -2.2 kcal/mol